Electron affinities of radicals, computed (isolated molecules, 298.15 K, machine-learned potential, ±2 kJ/mol)

{"radical": "[NH]c1csc(CO)n1", "anion": "[NH-]c1csc(CO)n1", "electron_affinity_kj_per_mol": 167}
{"radical": "[CH2]C(=O)NCC(C)(C)C(C)=O", "anion": "[CH2-]C(=O)NCC(C)(C)C(C)=O", "electron_affinity_kj_per_mol": 172}
{"radical": "Nc1csc(C[O])n1", "anion": "Nc1csc(C[O-])n1", "electron_affinity_kj_per_mol": 235}
{"radical": "[CH2]C(=O)C(C)(C)CNC(C)=O", "anion": "[CH2-]C(=O)C(C)(C)CNC(C)=O", "electron_affinity_kj_per_mol": 237}
{"radical": "CC(=O)[N]CC(C)(C)C(C)=O", "anion": "CC(=O)[N-]CC(C)(C)C(C)=O", "electron_affinity_kj_per_mol": 288}